Calculated conformers (gas phase, atoms numbered as in the SMILES, hydrogens last, ±0.4 kJ/mol)

CN([C@H]1CO[C@](Cl)(C#N)C1)[C@H](OB(O)O)c1cn[nH]c1:

conformer: shape | ΔE (kJ/mol)
- 1: C1-N2-C3-C4 -52°; C1-N2-C11-O12 63°; N2-C11-O12-B13 111°; C11-O12-B13-O14 180°; O12-B13-O14-H30 0° | 0.00
- 2: C1-N2-C3-C4 -74°; C1-N2-C11-O12 -73°; N2-C11-O12-B13 108°; C11-O12-B13-O14 -179°; O12-B13-O14-H30 180° | 10.79
- 3: C1-N2-C3-C4 -52°; C1-N2-C11-O12 68°; N2-C11-O12-B13 158°; C11-O12-B13-O14 -165°; O12-B13-O14-H30 -177° | 11.25
- 4: C1-N2-C3-C4 57°; C1-N2-C11-O12 56°; N2-C11-O12-B13 108°; C11-O12-B13-O14 179°; O12-B13-O14-H30 179° | 12.88
- 5: C1-N2-C3-C4 -159°; C1-N2-C11-O12 71°; N2-C11-O12-B13 79°; C11-O12-B13-O14 11°; O12-B13-O14-H30 -180° | 16.15

CN([C@H]1CO[C@@](Cl)(C#N)C1)[C@H](OB(O)O)c1cn[nH]c1:

- 1: C1-N2-C3-C4 58°; C1-N2-C11-O12 -163°; N2-C11-O12-B13 59°; C11-O12-B13-O14 164°; O12-B13-O14-H30 -6°; hydrogen bond O15-H···N2 1.97 Å | 0.00
- 2: C1-N2-C3-C4 61°; C1-N2-C11-O12 57°; N2-C11-O12-B13 115°; C11-O12-B13-O14 178°; O12-B13-O14-H30 178° | 0.91
- 3: C1-N2-C3-C4 -45°; C1-N2-C11-O12 66°; N2-C11-O12-B13 161°; C11-O12-B13-O14 13°; O12-B13-O14-H30 14° | 1.95
- 4: C1-N2-C3-C4 65°; C1-N2-C11-O12 63°; N2-C11-O12-B13 161°; C11-O12-B13-O14 -167°; O12-B13-O14-H30 3° | 6.66
- 5: C1-N2-C3-C4 -43°; C1-N2-C11-O12 -162°; N2-C11-O12-B13 80°; C11-O12-B13-O14 -170°; O12-B13-O14-H30 -177° | 10.22

CN([C@H]1CO[C@@](Cl)(C#N)C1)[C@@H](OB(O)O)c1cn[nH]c1:

- 1: C1-N2-C3-C4 63°; C1-N2-C11-O12 -64°; N2-C11-O12-B13 -59°; C11-O12-B13-O14 17°; O12-B13-O14-H30 12°; hydrogen bond O14-H···N2 1.95 Å | 0.00
- 2: C1-N2-C3-C4 -172°; C1-N2-C11-O12 -52°; N2-C11-O12-B13 -109°; C11-O12-B13-O14 -179°; O12-B13-O14-H30 -179° | 8.20
- 3: C1-N2-C3-C4 -68°; C1-N2-C11-O12 -61°; N2-C11-O12-B13 -111°; C11-O12-B13-O14 -179°; O12-B13-O14-H30 -179° | 9.30
- 4: C1-N2-C3-C4 -172°; C1-N2-C11-O12 -58°; N2-C11-O12-B13 83°; C11-O12-B13-O14 -162°; O12-B13-O14-H30 -176° | 15.23
- 5: C1-N2-C3-C4 -169°; C1-N2-C11-O12 163°; N2-C11-O12-B13 -82°; C11-O12-B13-O14 -14°; O12-B13-O14-H30 178° | 19.52

C[Si](C)(C)N1CCC[C@H](B(O)O)[C@H]2C[C@@H](C=O)CC[C@H]2C1:

- 1: C1-Si2-N5-C6 -78°; C8-C9-B10-O11 80°; C9-B10-O11-H38 -175°; C9-B10-O12-H39 -4°; C14-C15-C16-O17 2°; C9 on C13 equatorial; C16 on C15 equatorial; C21 on C20 axial | 0.00
- 2: C1-Si2-N5-C6 -180°; C8-C9-B10-O11 -85°; C9-B10-O11-H38 178°; C9-B10-O12-H39 5°; C14-C15-C16-O17 1°; C9 on C13 equatorial; C16 on C15 equatorial; C21 on C20 axial | 7.35
- 3: C1-Si2-N5-C6 162°; C8-C9-B10-O11 81°; C9-B10-O11-H38 5°; C9-B10-O12-H39 -4°; C14-C15-C16-O17 -123°; C9 on C13 equatorial; C16 on C15 equatorial; C21 on C20 axial | 11.56
- 4: C1-Si2-N5-C6 -177°; C8-C9-B10-O11 -94°; C9-B10-O11-H38 178°; C9-B10-O12-H39 -175°; C14-C15-C16-O17 -116°; C9 on C13 equatorial; C16 on C15 equatorial; C21 on C20 axial | 19.84